## Vibrations of O=C(O)[C@H]1CCC[C@H](S)[C@@H]1S(=O)(=O)c1cnn[nH]1, C9H13N3O4S2 (calculated, isolated molecules, harmonic)

Vibrational wavenumbers, cm⁻¹: 44, 57, 60, 79, 109, 126, 149, 154, 170, 194, 199, 242, 257, 273, 306, 314, 341, 352, 401, 455, 487, 504, 540, 579, 611, 644, 665, 672, 689, 692, 758, 767, 777, 856, 872, 880, 892, 930, 963, 984, 987, 1028, 1046, 1061, 1081, 1094, 1106, 1113, 1131, 1176, 1185, 1186, 1214, 1224, 1250, 1259, 1280, 1285, 1316, 1318, 1338, 1369, 1369, 1375, 1382, 1385, 1397, 1446, 1452, 1487, 1496, 1506, 1552, 1786, 2711, 3025, 3030, 3046, 3048, 3090, 3093, 3096, 3100, 3104, 3293, 3550, 3762
Zero-point energy: 620.1 kJ/mol
Entropy at 298.15 K (vibrations below 60 cm^-1 counted as 60): 549.1 J/(mol K)
Rotational constants (GHz): 0.517, 0.304, 0.246